## Computed enthalpies of homolysis of c1ncc2c(n1)OCC2 (isolated molecules, 298.15 K, from a machine-learned potential, ±0.5 kcal/mol)

bond  radicals formed          enthalpy of homolysis (kcal/mol)
C-H   [c]1ncc2c(n1)OCC2 + [H]  109.0
C-H   [c]1ncnc2c1CCO2 + [H]    107.3
C-H   [CH]1Cc2cncnc2O1 + [H]   95.6
C-H   [CH]1COc2ncncc21 + [H]   85.8